Electron affinities of radicals (computed, gas phase, 298.15 K, from a machine-learned potential, ±2 kJ/mol):

radical	anion	electron affinity (kJ/mol)
N[C]1CCCCC1=O	N[C-]1CCCCC1=O	97.7
[NH]C1CCCCC1=O	[NH-]C1CCCCC1=O	119.5
[NH]C1CCC(=O)CC1	[NH-]C1CCC(=O)CC1	126.7
NC1CCC(=O)[C](O)C1	NC1CCC(=O)[C-](O)C1	132.6
[NH]CC1CC(C(=O)O)CCC1=O	[NH-]CC1CC(C(=O)O)CCC1=O	134.4
[NH]C1CCC(=O)C(c2ccccc2)C1	[NH-]C1CCC(=O)C(c2ccccc2)C1	141.2
[NH]CC1CC(C(F)(F)F)CCC1=O	[NH-]CC1CC(C(F)(F)F)CCC1=O	148.9
NC1C[CH]C(=O)CC1	NC1C[CH-]C(=O)CC1	161.5
NC1CCC(=O)[C](S)C1	NC1CCC(=O)[C-](S)C1	167.8
NC1CCC[CH]C1=O	NC1CCC[CH-]C1=O	173.1
NCC1C[C](C(N)=O)CCC1=O	NCC1C[C-](C(N)=O)CCC1=O	183.7
NC1C[CH]C(=O)C(c2ccccc2)C1	NC1C[CH-]C(=O)C(c2ccccc2)C1	184.9
NC[C]1CC(C(=O)O)CCC1=O	NC[C-]1CC(C(=O)O)CCC1=O	187.1
NC[C]1CC(C(N)=O)CCC1=O	NC[C-]1CC(C(N)=O)CCC1=O	193.6
NCC1CC(C(N)=O)C[CH]C1=O	NCC1CC(C(N)=O)C[CH-]C1=O	193.7
NCC1CC(C(=O)O)C[CH]C1=O	NCC1CC(C(=O)O)C[CH-]C1=O	193.9
NCC1C[C](C(=O)O)CCC1=O	NCC1C[C-](C(=O)O)CCC1=O	194.3
NC[C]1CC(C(F)(F)F)CCC1=O	NC[C-]1CC(C(F)(F)F)CCC1=O	196.0
NC1CCC(=O)[C](c2ccccc2)C1	NC1CCC(=O)[C-](c2ccccc2)C1	200.8
NC1C[CH]C(=O)C(O)C1	NC1C[CH-]C(=O)C(O)C1	203.1
NC1C[CH]C(=O)C(S)C1	NC1C[CH-]C(=O)C(S)C1	205.6
NCC1CC(C(F)(F)F)C[CH]C1=O	NCC1CC(C(F)(F)F)C[CH-]C1=O	208.5
NC1CCC(=O)C([S])C1	NC1CCC(=O)C([S-])C1	246.5
NC1CCC(=O)C([O])C1	NC1CCC(=O)C([O-])C1	252.4
[NH]C(=O)C1CCC(=O)C(CN)C1	[NH-]C(=O)C1CCC(=O)C(CN)C1	324.5
NCC1CC(C([O])=O)CCC1=O	NCC1CC(C(=O)[O-])CCC1=O	369.7